**Computed geometry and vibrations of FC(F)(F)O[C@@]12CCCNC[C@@H]1CCNC2, C10H17F3N2O (isolated molecules, Å, at the energy minimum)**

Frequencies (harmonic, cm-1): 56, 62, 112, 126, 147, 170, 213, 240, 263, 299, 308, 343, 380, 393, 415, 421, 454, 496, 514, 530, 572, 592, 621, 635, 697, 739, 753, 811, 818, 832, 858, 889, 903, 935, 953, 977, 990, 1010, 1028, 1041, 1070, 1086, 1121, 1123, 1160, 1168, 1178, 1190, 1202, 1224, 1233, 1259, 1263, 1280, 1298, 1313, 1322, 1351, 1362, 1365, 1376, 1382, 1388, 1401, 1406, 1410, 1420, 1481, 1483, 1487, 1492, 1493, 1499, 1506, 1514, 1517, 3014, 3025, 3029, 3032, 3035, 3037, 3043, 3045, 3076, 3081, 3082, 3086, 3095, 3113, 3118, 3514, 3522
Zero-point energy: 7.648 eV
Entropy at 298.15 K (vibrations below 60 cm^-1 counted as 60): 485.8 J/(mol K)
Rotational constants (GHz): 0.702, 0.483, 0.345

33
FC(F)(F)O[C@@]12CCCNC[C@@H]1CCNC2 C10H17F3N2O
F 1.762 -0.201 2.964
C 0.422 -0.140 2.928
F 0.025 0.586 3.966
F -0.019 -1.391 3.127
O -0.064 0.419 1.824
C 0.400 0.059 0.471
C 0.709 -1.428 0.321
C -0.482 -2.359 0.096
C -0.883 -2.457 -1.379
N -1.468 -1.283 -2.008
C -0.750 -0.031 -1.821
C -0.781 0.533 -0.386
C -0.896 2.062 -0.346
C 0.426 2.752 -0.658
N 1.508 2.314 0.217
C 1.663 0.875 0.160
H 1.378 -1.520 -0.539
H 1.299 -1.755 1.174
H -0.200 -3.361 0.425
H -1.334 -2.062 0.713
H 0.010 -2.729 -1.951
H -1.595 -3.273 -1.508
H -2.420 -1.165 -1.687
H -1.204 0.706 -2.486
H 0.274 -0.173 -2.176
H -1.682 0.127 0.081
H -1.220 2.369 0.650
H -1.670 2.380 -1.049
H 0.732 2.542 -1.687
H 0.323 3.832 -0.571
H 1.302 2.591 1.170
H 2.470 0.567 0.823
H 1.967 0.615 -0.857